Calculated geometry (gas phase, Å, at the energy minimum):

22
C5H13NO3
H -0.403 -3.058 1.383
C -0.751 -2.187 0.829
C 0.142 -0.328 -0.494
H 0.596 -0.448 2.314
C -0.287 2.728 -1.342
H -1.370 0.531 0.761
H -0.860 3.300 -2.067
C 1.191 -1.009 1.581
H -1.093 -0.082 -1.907
H 0.149 1.457 0.733
H -1.427 -1.623 1.486
O -0.657 -0.846 -1.509
H 1.780 -0.625 -1.414
H -1.302 -2.521 -0.042
H 1.572 -1.900 2.077
H 0.605 2.317 -1.812
O -1.146 1.701 -0.867
N 0.415 -1.419 0.419
H 0.009 3.384 -0.520
O 1.364 0.142 -1.006
C -0.558 0.886 0.129
H 2.033 -0.399 1.268

Structure: COCC(O)(O)N(C)C

18
C4H7F3O4
F -2.438 1.084 -1.358
H 1.802 -0.074 0.958
O 1.490 1.067 -1.217
C 0.422 0.620 -0.495
H -0.728 1.292 0.853
C 0.905 -0.452 0.461
O -0.182 1.670 0.152
H 1.109 -1.317 2.907
H 1.212 1.840 -1.718
O -0.133 -0.670 1.381
H 0.413 -2.601 1.889
F -1.863 -0.096 -3.052
F -0.835 1.751 -2.625
H -0.618 -1.720 3.038
C 0.220 -1.631 2.354
O -0.527 -0.067 -1.358
H 1.148 -1.358 -0.099
C -1.395 0.662 -2.072

Structure: COCC(O)(O)OC(F)(F)F

24
C9H11FO3
C 1.045 0.905 -0.877
C -2.082 0.113 0.179
H -4.155 -0.432 -0.108
C 3.258 1.685 -0.502
H 3.648 1.019 -1.274
H 3.360 1.207 0.470
C -1.566 -2.620 -0.018
O 1.392 0.044 1.290
H 1.573 0.019 -1.237
H -2.274 1.171 0.265
C -0.774 -0.355 0.295
O -0.098 1.792 1.022
C -0.525 -1.723 0.193
H 0.487 -2.087 0.290
H 0.573 2.457 0.818
H -1.393 -3.683 -0.096
C -3.134 -0.773 -0.027
C -2.852 -2.123 -0.122
O 1.905 2.019 -0.778
H 3.816 2.616 -0.520
F -3.864 -2.984 -0.321
H 0.260 1.168 -1.584
C 0.383 0.602 0.469
H 1.015 -0.037 2.171

Structure: COCC(O)(O)c1ccc(F)cc1

21
C7H10O3S
H -0.059 1.767 0.668
H -2.835 -0.592 1.449
C -0.760 0.935 0.630
C 2.158 -0.250 -2.578
S 2.698 0.264 -0.131
H -0.378 -2.213 0.259
H -3.331 0.638 2.639
H 0.045 -0.302 2.448
H 4.183 0.431 -2.054
O -1.519 0.981 1.819
C 1.112 -0.272 -0.507
C 3.174 0.180 -1.772
O -0.871 -1.387 0.243
O 0.677 -0.591 1.776
H -3.376 1.013 0.904
C -2.839 0.471 1.685
C 0.966 -0.506 -1.847
H -1.390 1.030 -0.256
H 0.041 -0.853 -2.280
H 2.257 -0.383 -3.643
C 0.049 -0.361 0.549

Structure: COCC(O)(O)c1cccs1

20
C5H10O5
C 1.164 0.850 -1.526
H -0.294 -1.425 -1.291
H -3.094 0.164 1.585
O -1.501 0.334 0.281
H -1.555 -1.640 0.854
H 0.624 -2.203 -0.011
H 2.561 0.615 0.685
H -2.798 1.768 0.880
H -1.733 1.154 2.168
C -0.823 -0.840 0.713
O 0.065 1.566 -1.426
C -2.326 0.882 1.293
O 1.670 0.259 0.739
O 2.027 1.098 -2.335
H 2.855 -0.513 -1.691
H -0.327 -0.643 1.664
O 2.450 -1.056 -0.996
H -0.534 1.198 -0.734
C 0.190 -1.255 -0.329
C 1.379 -0.314 -0.522

Structure: COCCC(O)(O)C(=O)O

27
C10H13FO3
H 2.267 1.841 -3.468
H -2.785 -1.574 0.885
H 1.449 0.247 1.866
H 0.621 -2.003 0.254
C 1.507 3.241 -2.047
H 0.053 2.517 0.900
H 0.699 4.477 -0.503
O -1.053 -2.684 0.741
C 1.408 0.880 -1.731
F 1.860 4.298 -2.798
H -1.699 0.554 0.366
H -2.529 -3.906 1.519
C 0.888 3.465 -0.830
H -0.911 -4.616 1.324
H -1.537 -1.207 2.096
H 1.613 -0.125 -2.068
C 0.528 2.367 -0.059
C 0.335 -0.113 0.338
C 1.777 1.969 -2.514
C 0.785 1.069 -0.500
C -1.162 -0.369 0.150
C -1.708 -1.459 1.046
O 0.503 0.157 1.719
O 1.103 -1.218 -0.045
C -1.455 -3.721 1.610
H -1.225 -3.470 2.649
H -1.332 -0.618 -0.898

Structure: COCCC(O)(O)c1ccc(F)cc1